**Enthalpies of isomers (computed, gas phase, 298.15 K, ±1.4 kJ/mol)**

C6H15NO3Si

| isomer | relative enthalpy (kJ/mol) |
| --- | --- |
| C[Si](C)(C)CC(O)(O)C(N)=O | 51.9 |
| C[Si](C)(C)N(CCO)C(=O)O | 0.0 |

C6H12S

| isomer | relative enthalpy (kJ/mol) |
| --- | --- |
| C=CCCSCC | 93.6 |
| CSC1(C)CCC1 | 96.3 |
| C[C@H]1CCCCS1 | 0.0 |

C11H13BO5

| isomer | relative enthalpy (kJ/mol) |
| --- | --- |
| COc1ccc(C(=O)/C=C\[C@H](O)B(O)O)cc1 | 0.0 |
| COc1ccc(C(=O)/C=C/[C@H](O)B(O)O)cc1 | 12.4 |